**Bonds broken and formed, computed (isolated molecules, 298.15 K, bond dissociation enthalpies in kJ/mol, ±2 kJ/mol)**

CCOC(=O)CC(=O)O + CCl -> CCOC(=O)CC(=O)OC + Cl
Broken: O-H in CCOC(=O)CC(=O)O 464, C-Cl in CCl 350
Formed: O-C in CCOC(=O)CC(=O)OC 371, H-Cl in Cl 431
ΔH = 814 - 802 = 12 kJ/mol

CC(C)(O)CS(C)(=O)=O + OO -> CS(=O)(=O)CO + CC(C)(O)O
Broken: C-C in CC(C)(O)CS(C)(=O)=O 376, O-O in OO 210
Formed: C-O in CS(=O)(=O)CO 406, C-O in CC(C)(O)O 421
ΔH = 586 - 827 = -241 kJ/mol

C=C=CCC + C -> CC=C=CCC + [H][H]
Broken: C-H in C=C=CCC 377, C-H in C 438
Formed: C-C in CC=C=CCC 333, H-H in [H][H] 435
ΔH = 815 - 768 = 47 kJ/mol